Conformers, calculated (isolated molecules, atoms numbered as in the SMILES, hydrogens last, from a machine-learned potential, ±0.1 kcal/mol)

**C[C@@H](c1ccccc1)c1ccccc1/C=C/N1CCCNC1**

| conformer | shape | ΔE (kcal/mol) |
| --- | --- | --- |
| 1 | C1-C2-C3-C4 96°; C1-C2-C9-C10 -11°; C13-C14-C15-C16 -35°; C15-C16-N17-C18 143° | 0.00 |
| 2 | C1-C2-C3-C4 -25°; C1-C2-C9-C10 105°; C13-C14-C15-C16 38°; C15-C16-N17-C18 -5° | 2.05 |
| 3 | C1-C2-C3-C4 89°; C1-C2-C9-C10 -15°; C13-C14-C15-C16 33°; C15-C16-N17-C18 -6° | 3.93 |
| 4 | C1-C2-C3-C4 174°; C1-C2-C9-C10 107°; C13-C14-C15-C16 -33°; C15-C16-N17-C18 5° | 4.98 |
| 5 | C1-C2-C3-C4 178°; C1-C2-C9-C10 116°; C13-C14-C15-C16 114°; C15-C16-N17-C18 11° | 5.32 |

**C[C@@H](c1ccccc1)c1ccccc1/C=C\N1CCCNC1**

| conformer | shape | ΔE (kcal/mol) |
| --- | --- | --- |
| 1 | C1-C2-C3-C4 71°; C1-C2-C9-C10 -25°; C13-C14-C15-C16 -77°; C15-C16-N17-C18 153° | 0.00 |
| 2 | C1-C2-C3-C4 85°; C1-C2-C9-C10 -14°; C13-C14-C15-C16 128°; C15-C16-N17-C18 -37° | 1.17 |
| 3 | C1-C2-C3-C4 -94°; C1-C2-C9-C10 -19°; C13-C14-C15-C16 63°; C15-C16-N17-C18 -2° | 1.87 |
| 4 | C1-C2-C3-C4 15°; C1-C2-C9-C10 117°; C13-C14-C15-C16 76°; C15-C16-N17-C18 -154° | 2.08 |

**C[C@@H](c1ccccc1)c1ccccc1SCN(C)c1nn[nH]n1**

| conformer | shape | ΔE (kcal/mol) |
| --- | --- | --- |
| 1 | C1-C2-C3-C4 -99°; C1-C2-C9-C10 -19°; C13-C14-S15-C16 -86°; C14-S15-C16-N17 72°; S15-C16-N17-C18 61° | 0.00 |
| 2 | C1-C2-C3-C4 77°; C1-C2-C9-C10 -20°; C13-C14-S15-C16 73°; C14-S15-C16-N17 79°; S15-C16-N17-C18 64° | 1.02 |
| 3 | C1-C2-C3-C4 86°; C1-C2-C9-C10 -16°; C13-C14-S15-C16 68°; C14-S15-C16-N17 76°; S15-C16-N17-C18 -80° | 2.07 |
| 4 | C1-C2-C3-C4 85°; C1-C2-C9-C10 -21°; C13-C14-S15-C16 -39°; C14-S15-C16-N17 -58°; S15-C16-N17-C18 -69° | 2.52 |
| 5 | C1-C2-C3-C4 70°; C1-C2-C9-C10 -25°; C13-C14-S15-C16 95°; C14-S15-C16-N17 169°; S15-C16-N17-C18 69° | 3.53 |

**C[C@@H](c1ccccc1)c1ccnc(COc2cnccn2)c1**

| conformer | shape | ΔE (kcal/mol) |
| --- | --- | --- |
| 1 | C1-C2-C3-C4 -160°; C1-C2-C9-C10 108°; N12-C13-C14-O15 179°; C13-C14-O15-C16 -76°; C14-O15-C16-C17 177° | 0.00 |
| 2 | C1-C2-C3-C4 66°; C1-C2-C9-C10 -5°; N12-C13-C14-O15 -179°; C13-C14-O15-C16 76°; C14-O15-C16-C17 -178° | 0.16 |
| 3 | C1-C2-C3-C4 71°; C1-C2-C9-C10 165°; N12-C13-C14-O15 -175°; C13-C14-O15-C16 78°; C14-O15-C16-C17 -178° | 1.32 |
| 4 | C1-C2-C3-C4 77°; C1-C2-C9-C10 150°; N12-C13-C14-O15 73°; C13-C14-O15-C16 77°; C14-O15-C16-C17 -173° | 1.61 |
| 5 | C1-C2-C3-C4 73°; C1-C2-C9-C10 170°; N12-C13-C14-O15 165°; C13-C14-O15-C16 180°; C14-O15-C16-C17 178° | 1.67 |

**C[C@@H](c1ccccc1)c1cnccn1**

| conformer | shape | ΔE (kcal/mol) |
| --- | --- | --- |
| 1 | C1-C2-C3-C4 64°; C1-C2-C9-C10 139° | 0.00 |
| 2 | C1-C2-C3-C4 9°; C1-C2-C9-C10 -86° | 0.65 |

**C[C@@H](c1ccccc1)c1nn[nH]c1N(C)c1csnn1**

| conformer | shape | ΔE (kcal/mol) |
| --- | --- | --- |
| 1 | C1-C2-C3-C4 64°; C1-C2-C9-N10 7°; N12-C13-N14-C15 -85°; C13-N14-C16-C17 -23° | 0.00 |
| 2 | C1-C2-C3-C4 68°; C1-C2-C9-N10 -23°; N12-C13-N14-C15 110°; C13-N14-C16-C17 22° | 0.25 |
| 3 | C1-C2-C3-C4 -154°; C1-C2-C9-N10 82°; N12-C13-N14-C15 96°; C13-N14-C16-C17 20° | 0.94 |
| 4 | C1-C2-C3-C4 83°; C1-C2-C9-N10 -33°; N12-C13-N14-C15 -156°; C13-N14-C16-C17 159°; hydrogen bond N12-H···N20 2.15 Å | 0.94 |
| 5 | C1-C2-C3-C4 27°; C1-C2-C9-N10 104°; N12-C13-N14-C15 -104°; C13-N14-C16-C17 -12° | 1.16 |